Conformers of CCS(=O)(=O)NCC=O (calculated, isolated molecules, atoms numbered as in the SMILES, hydrogens last, ±0.4 kJ/mol):

| conformer | shape | ΔE (kJ/mol) |
| --- | --- | --- |
| 1 | C1-C2-S3-O4 -179°; C2-S3-N6-C7 -99°; S3-N6-C7-C8 -144°; N6-C7-C8-O9 3° | 0.00 |
| 2 | C1-C2-S3-O4 174°; C2-S3-N6-C7 -107°; S3-N6-C7-C8 -136°; N6-C7-C8-O9 2° | 0.21 |
| 3 | C1-C2-S3-O4 -46°; C2-S3-N6-C7 74°; S3-N6-C7-C8 -98°; N6-C7-C8-O9 -2° | 0.26 |
| 4 | C1-C2-S3-O4 63°; C2-S3-N6-C7 -102°; S3-N6-C7-C8 -142°; N6-C7-C8-O9 3° | 1.08 |